## Conformers, calculated (gas phase, atoms numbered as in the SMILES, hydrogens last, machine-learned potential, ±0.1 kcal/mol)

### C=C[C@H](N/C=C/c1ccco1)C(C)(C)C

conformer	shape	relative energy (kcal/mol)
1	C1-C2-C3-N4 -121°; C2-C3-N4-C5 71°; C3-N4-C5-C6 12°; C5-C6-C7-C8 177°; C2-C3-C12-C13 64°	0.00
2	C1-C2-C3-N4 4°; C2-C3-N4-C5 75°; C3-N4-C5-C6 -154°; C5-C6-C7-C8 -179°; C2-C3-C12-C13 68°	0.24
3	C1-C2-C3-N4 -121°; C2-C3-N4-C5 123°; C3-N4-C5-C6 20°; C5-C6-C7-C8 -180°; C2-C3-C12-C13 61°	0.50
4	C1-C2-C3-N4 -111°; C2-C3-N4-C5 75°; C3-N4-C5-C6 -146°; C5-C6-C7-C8 -176°; C2-C3-C12-C13 69°	0.54
5	C1-C2-C3-N4 -127°; C2-C3-N4-C5 58°; C3-N4-C5-C6 149°; C5-C6-C7-C8 180°; C2-C3-C12-C13 178°	0.69

### C=C[C@H](N/C=C\c1ccco1)C(C)(C)C

conformer	shape	relative energy (kcal/mol)
1	C1-C2-C3-N4 6°; C2-C3-N4-C5 77°; C3-N4-C5-C6 -156°; C5-C6-C7-C8 179°; C2-C3-C12-C13 -52°	0.00
2	C1-C2-C3-N4 -125°; C2-C3-N4-C5 59°; C3-N4-C5-C6 155°; C5-C6-C7-C8 -180°; C2-C3-C12-C13 -179°	0.75
3	C1-C2-C3-N4 6°; C2-C3-N4-C5 75°; C3-N4-C5-C6 -157°; C5-C6-C7-C8 -20°; C2-C3-C12-C13 70°	1.43
4	C1-C2-C3-N4 -115°; C2-C3-N4-C5 71°; C3-N4-C5-C6 -155°; C5-C6-C7-C8 -22°; C2-C3-C12-C13 -53°	2.01

### C=C[C@H](N/C=C/c1ccco1)[Si](C)(C)C

conformer	shape	relative energy (kcal/mol)
1	C1-C2-C3-N4 -146°; C2-C3-N4-C5 74°; C3-N4-C5-C6 -12°; C5-C6-C7-C8 -179°; C2-C3-Si12-C13 170°	0.00
2	C1-C2-C3-N4 -141°; C2-C3-N4-C5 64°; C3-N4-C5-C6 12°; C5-C6-C7-C8 178°; C2-C3-Si12-C13 -53°	0.51
3	C1-C2-C3-N4 -137°; C2-C3-N4-C5 64°; C3-N4-C5-C6 152°; C5-C6-C7-C8 -180°; C2-C3-Si12-C13 -72°	1.13
4	C1-C2-C3-N4 5°; C2-C3-N4-C5 146°; C3-N4-C5-C6 -11°; C5-C6-C7-C8 -180°; C2-C3-Si12-C13 -173°	1.37
5	C1-C2-C3-N4 15°; C2-C3-N4-C5 74°; C3-N4-C5-C6 157°; C5-C6-C7-C8 -179°; C2-C3-Si12-C13 -51°	1.42

### C=C[C@H](N/C=C\c1ccncc1)C1CC1

conformer	shape	relative energy (kcal/mol)
1	C1-C2-C3-N4 -123°; C2-C3-N4-C5 65°; C3-N4-C5-C6 156°; C5-C6-C7-C8 28°; C2-C3-C13-C14 -88°	0.00
2	C1-C2-C3-N4 10°; C2-C3-N4-C5 73°; C3-N4-C5-C6 158°; C5-C6-C7-C8 27°; C2-C3-C13-C14 -157°	0.42
3	C1-C2-C3-N4 134°; C2-C3-N4-C5 -61°; C3-N4-C5-C6 -153°; C5-C6-C7-C8 -30°; C2-C3-C13-C14 -86°	1.05
4	C1-C2-C3-N4 -3°; C2-C3-N4-C5 82°; C3-N4-C5-C6 -156°; C5-C6-C7-C8 -30°; C2-C3-C13-C14 95°	1.13
5	C1-C2-C3-N4 -118°; C2-C3-N4-C5 180°; C3-N4-C5-C6 -157°; C5-C6-C7-C8 -28°; C2-C3-C13-C14 -75°	1.19

### C=C[C@H](N/C=C\c1ccncc1)OC(F)(F)F

conformer	shape	relative energy (kcal/mol)
1	C1-C2-C3-N4 131°; C2-C3-N4-C5 -59°; C3-N4-C5-C6 -156°; C5-C6-C7-C8 -34°; C2-C3-O13-C14 -149°	0.00
2	C1-C2-C3-N4 -19°; C2-C3-N4-C5 171°; C3-N4-C5-C6 157°; C5-C6-C7-C8 -146°; C2-C3-O13-C14 -106°	0.22
3	C1-C2-C3-N4 -126°; C2-C3-N4-C5 175°; C3-N4-C5-C6 159°; C5-C6-C7-C8 -147°; C2-C3-O13-C14 -105°	0.85
4	C1-C2-C3-N4 -126°; C2-C3-N4-C5 170°; C3-N4-C5-C6 155°; C5-C6-C7-C8 139°; C2-C3-O13-C14 -109°	1.55
5	C1-C2-C3-N4 -13°; C2-C3-N4-C5 171°; C3-N4-C5-C6 156°; C5-C6-C7-C8 35°; C2-C3-O13-C14 54°	1.67

### C=C[C@H](N/C=C/c1ccncc1)c1ccco1

conformer	shape	relative energy (kcal/mol)
1	C1-C2-C3-N4 -1°; C2-C3-N4-C5 76°; C3-N4-C5-C6 4°; C5-C6-C7-C8 -18°; C2-C3-C13-C14 141°	0.00
2	C1-C2-C3-N4 -11°; C2-C3-N4-C5 166°; C3-N4-C5-C6 144°; C5-C6-C7-C8 -18°; C2-C3-C13-C14 -123°	0.02
3	C1-C2-C3-N4 -121°; C2-C3-N4-C5 172°; C3-N4-C5-C6 -148°; C5-C6-C7-C8 -168°; C2-C3-C13-C14 95°	0.10
4	C1-C2-C3-N4 134°; C2-C3-N4-C5 -59°; C3-N4-C5-C6 -155°; C5-C6-C7-C8 -2°; C2-C3-C13-C14 -115°	0.31
5	C1-C2-C3-N4 134°; C2-C3-N4-C5 -60°; C3-N4-C5-C6 -149°; C5-C6-C7-C8 13°; C2-C3-C13-C14 -117°	0.37